Computed geometry (gas phase, Å, at the energy minimum)

CCOc1ncc2cc(CC(=O)c3cccs3)cc(Cl)c2n1, C16H13ClN2O2S

35
CCOc1ncc2cc(CC(=O)c3cccs3)cc(Cl)c2n1
C 1.569 0.774 0.349
C -0.054 -1.792 -1.737
C 0.891 -0.199 -3.025
H 2.407 0.777 -6.459
H 1.361 2.202 -3.951
H -0.997 1.109 3.388
C 1.855 1.384 -4.473
H -5.284 0.726 3.865
H 0.936 1.751 -6.379
C -3.180 1.323 3.634
C 0.138 -1.599 0.735
C 0.393 -1.125 -0.566
H -0.421 -2.518 0.867
N 1.361 0.524 -2.043
Cl 2.447 2.240 0.141
S -3.775 -1.170 3.699
H 2.840 1.251 -4.026
C 1.313 0.303 1.614
H 0.584 -0.594 3.947
H 1.676 0.868 2.463
C 0.593 -0.893 1.825
C -2.120 -0.739 3.525
H -0.620 -2.713 -1.643
C -1.956 0.627 3.505
H 2.514 2.516 -6.158
C -4.245 0.467 3.749
H -3.273 2.397 3.641
C 1.113 0.065 -0.788
O -1.431 -2.974 3.400
O 1.094 0.181 -4.283
N 0.176 -1.359 -2.945
C 0.334 -1.379 3.233
C 1.931 1.619 -5.960
C -1.113 -1.799 3.402
H 0.944 -2.253 3.455

Rotational constants (GHz): 0.449, 0.113, 0.107

CCOc1ncc2ccccc2n1, C10H10N2O

23
CCOc1ncc2ccccc2n1
N 0.311 0.031 -0.393
C -1.002 -0.321 1.979
C -0.999 0.403 -0.302
N 0.250 -0.680 1.900
H 2.326 -1.252 -1.334
C -2.967 1.334 -1.332
H -3.463 1.759 -2.193
H -1.088 1.075 -2.341
H 4.822 -1.099 -1.216
H 4.216 -2.254 -0.022
C 0.842 -0.477 0.687
C -3.690 1.176 -0.128
H -1.496 -0.472 2.933
H 4.716 -0.639 0.488
C -3.074 0.636 0.973
H -4.725 1.481 -0.082
C 2.834 -0.697 -0.546
C -1.649 0.958 -1.426
C 4.233 -1.204 -0.306
H 2.821 0.357 -0.821
O 2.116 -0.868 0.683
H -3.611 0.506 1.904
C -1.721 0.244 0.896

Rotational constants (GHz): 2.235, 0.465, 0.387

CCOc1ncccc1C, C8H11NO

21
CCOc1ncccc1C
C -1.071 -2.029 -0.644
H 3.288 -1.196 0.925
C -1.308 -0.594 -0.290
H 2.134 1.356 -0.325
C -2.704 1.335 0.075
N -0.333 1.520 0.370
C 2.106 0.505 0.354
H 3.452 -0.734 -0.772
H -2.012 -2.528 -0.863
C -1.568 2.052 0.383
H 4.222 0.238 0.487
H -3.675 1.806 0.100
C -2.559 -0.014 -0.266
H 1.970 0.894 1.363
O 0.992 -0.329 0.017
H -0.419 -2.112 -1.512
H -3.426 -0.612 -0.514
H -0.577 -2.553 0.174
C -0.226 0.248 0.044
H -1.626 3.098 0.654
C 3.341 -0.352 0.241

Rotational constants (GHz): 2.483, 0.962, 0.702